Bonds broken and formed (calculated, gas phase, 298.15 K, bond dissociation enthalpies in kcal/mol, from a machine-learned potential, ±0.5 kcal/mol)

N#Cc1cccc(F)c1 + S -> Fc1cccc(S)c1 + C#N
Broken: C-C in N#Cc1cccc(F)c1 132.7, S-H in S 90.9
Formed: C-S in Fc1cccc(S)c1 87.6, C-H in C#N 126.3
ΔH = 223.6 - 213.9 = 9.7 kcal/mol

COCC(N)CC#N + C -> COC + CC(N)CC#N
Broken: O-C in COCC(N)CC#N 87.2, C-H in C 104.7
Formed: O-C in COC 83.5, C-H in CC(N)CC#N 102.6
ΔH = 191.9 - 186.1 = 5.8 kcal/mol

NCCOC(=O)NCN + [H][H] -> NCCOC=O + NCN
Broken: C-N in NCCOC(=O)NCN 101.6, H-H in [H][H] 104.1
Formed: C-H in NCCOC=O 98.9, N-H in NCN 99.8
ΔH = 205.7 - 198.7 = 7.0 kcal/mol